Geometry, computed (isolated molecules, Å, at the energy minimum)

48
C17H24FN2O3P
C -0.8563 -1.6142 0.7911
H 1.4624 1.2607 3.5114
H 4.1633 -3.3090 -0.4113
C 0.5260 -0.6849 3.5575
O -1.7707 -1.1413 1.4304
H -0.6505 0.8058 1.7198
H -0.4879 -0.2886 3.4830
H -2.4079 -0.5923 -1.1076
O -0.9597 -1.9512 -0.4952
C 1.5552 0.2983 3.0084
C -2.2259 -1.6641 -1.1081
C 3.1771 -3.0245 -0.0448
H -0.2567 -2.6513 3.1594
H -3.0243 -2.1729 -0.5753
H -0.2424 2.7194 -2.5785
H -3.9850 1.9186 -0.6594
F 1.7479 -2.6664 3.1542
H 2.4799 -3.0226 -0.8854
H 0.8090 -2.8695 0.9008
H 3.2079 -0.6461 -1.6091
C -4.1086 2.6488 -2.6716
C -3.4307 2.2502 -1.5293
P 3.3245 -1.3718 0.7424
N 0.1467 1.1748 1.2267
C -3.4026 3.0745 -3.7917
H 2.1991 1.1639 1.1514
C -2.0330 2.2743 -1.4875
H -2.0678 1.6237 0.4482
H -2.1424 -2.0318 -2.1238
C 0.5574 -2.0080 2.8248
C -0.0925 1.6209 -0.0521
C 0.5406 -1.8927 1.3049
C 1.5280 -0.8396 0.7508
H 2.5567 -0.0852 3.2026
H -1.4527 3.4273 -4.6090
H -5.1891 2.6242 -2.6833
N -1.4297 1.8567 -0.2932
H 0.7108 -0.8777 4.6141
H 2.8686 -3.7683 0.6879
H 4.8686 -0.6297 -0.9719
C -2.0141 3.0961 -3.7465
O 0.7954 1.7951 -0.8673
C -1.3183 2.7022 -2.6077
H -3.9274 3.3852 -4.6833
C 3.8265 -0.4094 -0.7419
C 1.4109 0.4997 1.5042
H 1.2715 -0.6651 -0.2971
H 3.7422 0.6581 -0.5420

Structure: COC(=O)[C@H]1[C@H](P(C)C)[C@@H](NC(=O)Nc2ccccc2)CC[C@@H]1F

48
C17H24FN2O3P
H -1.4015 1.2910 0.2177
C 1.6104 2.2141 -5.1722
H 1.3468 3.1650 2.6297
H 1.9228 -0.7172 1.3342
O 1.4861 -2.2942 -0.7041
H 0.1021 2.1172 3.3366
C -0.2339 -2.4832 3.9184
H -3.9859 -1.7435 0.4713
H 1.7305 1.6205 -1.8292
C 1.7105 1.4177 -2.8928
F -3.8418 -0.4840 2.7740
C -3.0759 -0.2186 1.6415
H -0.8766 -2.5103 4.7937
H -0.0297 0.2709 -1.7454
C 1.7812 0.9116 -5.6291
H 2.6150 -1.7211 -2.7298
H -0.2097 -1.4767 0.6161
N 2.0084 -0.9675 -2.4572
C 1.8494 0.1071 -3.3543
C -1.0967 -0.4316 3.2091
H 1.5150 3.0289 -5.8751
C 1.8152 0.1797 1.9454
H -2.5905 -2.2790 1.4033
O -0.8285 0.0340 4.2877
P 0.8063 1.4315 1.0568
C -0.8437 0.5782 0.8435
C -2.0756 -1.2266 -0.4074
H -0.1040 -3.4733 3.4979
C 1.2171 -1.3103 -1.3769
H 2.8081 0.6075 2.0856
H 1.8179 0.7085 -6.6901
H -1.9380 1.3343 2.5394
H -3.6009 0.5636 1.0861
H -0.3197 3.3182 2.0925
C 1.5734 2.4593 -3.8042
C -0.7025 -0.7127 0.0195
H -2.5289 -0.4919 -1.0817
C 0.4360 2.6038 2.4211
H 1.4175 -0.0846 2.9240
N 0.1528 -0.5016 -1.1287
C -2.9825 -1.4671 0.7947
O -0.8474 -1.7063 2.8806
H 0.7264 -2.0528 4.1903
H 1.4624 3.4700 -3.4377
C 1.8877 -0.1392 -4.7271
H -1.9486 -2.1485 -0.9743
H 1.9971 -1.1559 -5.0801
C -1.7339 0.3650 2.0867

Structure: COC(=O)[C@H]1[C@@H](P(C)C)[C@H](NC(=O)Nc2ccccc2)CC[C@H]1F

22
C6H13NO2
H -2.2207 0.2419 0.8454
C 1.9691 0.4223 0.6950
H 2.5954 0.9770 1.3931
H -1.8075 0.2949 -2.6316
O -2.1914 1.1482 0.5031
H 0.2363 0.2311 -1.4697
H -2.5766 -0.6674 -1.3466
N -1.4802 1.0501 -0.7277
H -3.2409 0.9213 -1.8024
C 0.6866 1.1947 0.4047
C -2.3290 0.3457 -1.6769
O -0.5013 -0.8981 0.0883
H 2.5271 -1.5634 1.3771
H 2.5459 0.3066 -0.2277
C -0.2295 0.3801 -0.4868
H 0.1541 1.4108 1.3305
C 0.6755 -1.6622 0.3046
C 1.6298 -0.9563 1.2482
H 0.8936 2.1431 -0.0897
H 1.1692 -1.8447 -0.6589
H 0.3434 -2.6184 0.7033
H 1.1510 -0.8573 2.2245

Structure: CN(O)[C@H]1CCCCO1

24
C10H6F3N5
C 1.9425 0.0085 -1.5454
H 0.4891 4.0551 3.8081
C 0.7831 -0.1635 -0.7970
C 1.4067 -1.7149 -2.9274
C -0.1097 -1.1750 -1.1460
H 1.6753 -2.3274 -3.7778
C -0.6988 -3.0495 -2.7061
F -1.4177 -2.6549 -3.7640
C -0.1196 3.2278 3.4717
H 1.1447 2.6744 1.8023
N 0.6075 0.7341 0.2869
C -0.6049 1.4373 2.0292
F -0.0162 -4.1353 -3.0805
C 0.2190 -1.9600 -2.2334
H -1.0150 -1.3304 -0.5793
N -1.2185 3.0128 4.1982
C -1.7396 1.2552 2.8170
H -2.4375 0.4608 2.5911
N 2.2608 -0.7500 -2.5963
C 0.2476 2.4704 2.3661
F -1.5600 -3.4191 -1.7568
N -2.0363 2.0168 3.8663
N -0.4371 0.5323 0.9460
H 2.6349 0.7942 -1.2729

Structure: FC(F)(F)c1cncc(/N=N/c2ccnnc2)c1

24
C9H12F2S
H 0.6947 -1.6240 -1.2147
C 1.1462 -0.6711 -1.4903
C -1.6977 -0.2472 -0.5688
C -0.9370 0.7641 0.2919
H -2.1010 0.8608 -2.3732
F 0.9986 2.5135 1.3256
C 0.8941 1.2736 1.8714
C -1.5705 -0.0430 -2.0718
H -0.7799 1.6922 -0.2584
C 0.2727 -1.0188 1.4928
S 0.1163 0.1981 -2.6963
C 1.5204 0.1641 -0.2717
H -2.0272 -0.8836 -2.5925
H 1.7766 1.1699 -0.6046
H -1.3900 -1.2591 -0.3056
H 2.0539 -0.9030 -2.0464
H 2.4065 -0.2680 0.1947
C 0.1387 -2.0770 2.0543
C 0.4335 0.2713 0.8105
H -1.5410 1.0068 1.1688
H -2.7613 -0.1922 -0.3301
H 0.2049 1.3295 2.7136
H 0.0278 -3.0086 2.5521
F 2.1209 0.9517 2.3487

Structure: C#C[C@]1(C(F)F)CCCSCC1

10
C3H5NO
H -0.4867 1.1306 1.8254
N -0.9824 1.1817 0.9577
C 0.5780 -0.4205 0.0904
O -1.2351 0.4752 -1.1722
H 0.5360 -1.1734 -1.8550
C 1.0390 -1.1827 -0.8985
H 1.9067 -1.8116 -0.7697
H -1.7910 1.7699 0.8835
C -0.6228 0.4364 -0.1223
H 1.0583 -0.4055 1.0607

Structure: C=CC(N)=O